Distorted molecules: computed positions (Å) and forces (kcal/mol/Å, ±0.2); atoms in the order of the SMILES, hydrogens last

C=C[C@H](Br)C[C@@H](C=C)C1CCC1

Energy above the relaxed shape: 168.8 kcal/mol

Positions:
C1 1.588 3.377 1.451
C2 0.901 3.470 0.212
C3 0.294 2.255 -0.417
Br4 -1.843 2.652 -0.697
C5 0.420 0.867 0.386
C6 -0.224 -0.254 -0.451
C7 0.539 -0.322 -1.831
C8 0.104 -0.315 -2.797
C9 -0.069 -1.510 0.340
C10 -0.964 -1.600 1.620
C11 -1.146 -3.028 1.396
C12 -0.614 -2.734 -0.083
H13 1.592 2.565 1.972
H14 1.905 4.359 1.758
H15 0.739 4.375 -0.314
H16 0.648 2.167 -1.536
H17 -0.035 0.971 1.282
H18 1.387 0.827 0.412
H19 -1.201 -0.084 -0.683
H20 1.631 -0.653 -1.666
H21 0.582 -0.419 -3.930
H22 -0.951 -0.046 -3.121
H23 0.951 -1.631 0.565
H24 -0.404 -1.283 2.586
H25 -1.848 -1.164 1.529
H26 -0.478 -3.687 1.823
H27 -2.058 -3.502 1.628
H28 -0.092 -3.538 -0.678
H29 -1.538 -2.464 -0.765

Forces:
C1 -58.1 138.5 -158.0
C2 19.8 -55.1 74.1
C3 -13.4 -13.3 -26.5
Br4 41.5 -4.0 5.1
C5 -118.8 58.1 -119.9
C6 99.7 5.7 -15.5
C7 347.5 -54.6 749.1
C8 -342.7 32.1 -822.1
C9 9.0 70.7 35.0
C10 130.7 12.1 62.3
C11 11.2 -31.7 -56.8
C12 -113.6 -102.5 -74.8
H13 8.9 -106.6 72.1
H14 12.1 -6.2 16.4
H15 5.6 18.9 -5.1
H16 -21.7 0.0 50.8
H17 -27.9 7.3 67.5
H18 133.0 -26.0 14.7
H19 -65.5 16.0 -8.1
H20 -30.6 18.3 -2.1
H21 -7.5 -1.2 71.6
H22 18.9 -9.4 27.4
H23 34.5 -0.5 18.0
H24 -29.3 -8.5 -31.2
H25 -83.6 59.7 -10.6
H26 46.9 -21.3 29.2
H27 -35.5 -2.4 -8.7
H28 -2.3 22.3 19.6
H29 31.2 -16.1 26.4

CP(C)/C=C\c1cccc(-c2ccccc2)c1

Energy above the relaxed shape: 176.3 kcal/mol

Positions:
C1 1.124 1.428 -2.138
P2 0.703 2.717 -1.009
C3 1.136 4.175 -2.005
C4 -1.087 2.794 -1.298
C5 -1.914 1.959 -0.927
C6 -1.979 0.387 -0.553
C7 -2.871 -0.504 -1.219
C8 -2.618 -1.844 -0.789
C9 -1.699 -2.220 0.007
C10 -0.810 -1.169 0.682
C11 0.168 -1.670 1.468
C12 0.115 -2.824 2.466
C13 1.094 -3.239 3.318
C14 2.391 -2.595 3.147
C15 2.514 -1.572 2.248
C16 1.636 -1.117 1.464
C17 -0.941 -0.009 0.278
H18 0.870 0.384 -1.796
H19 0.640 1.539 -3.026
H20 2.100 1.222 -2.348
H21 0.947 4.971 -1.403
H22 0.755 4.099 -2.898
H23 2.240 4.049 -2.062
H24 -1.391 3.742 -1.439
H25 -3.267 2.327 -1.210
H26 -3.618 -0.141 -1.705
H27 -3.288 -2.536 -1.300
H28 -1.552 -3.219 0.192
H29 -0.950 -3.433 2.365
H30 0.839 -4.020 3.968
H31 3.079 -2.902 3.812
H32 3.671 -1.086 2.257
H33 1.853 -0.300 0.782
H34 -0.244 0.748 0.603

Forces:
C1 -24.0 -66.8 39.1
P2 -0.6 8.1 25.4
C3 95.6 -63.6 82.4
C4 142.8 41.4 1.1
C5 -254.1 -159.7 12.8
C6 -10.8 77.6 -69.9
C7 157.7 -8.2 143.0
C8 -124.2 35.0 -117.9
C9 97.8 50.9 96.2
C10 -73.7 -239.2 -28.3
C11 196.9 -70.6 135.5
C12 -115.6 28.8 -92.4
C13 54.0 49.8 -43.8
C14 -117.5 -32.9 4.5
C15 209.8 -15.0 91.4
C16 -203.5 45.7 -105.2
C17 -11.5 189.0 -45.4
H18 -11.4 25.1 4.1
H19 -33.4 8.9 -60.9
H20 72.9 10.2 -8.8
H21 -17.6 60.6 24.4
H22 -52.4 5.5 -110.6
H23 -12.0 11.2 -4.6
H24 -25.6 71.7 -21.8
H25 88.6 -22.3 23.8
H26 -103.1 38.3 -76.1
H27 7.4 -10.9 7.8
H28 11.3 -47.8 14.8
H29 62.6 37.0 18.2
H30 7.3 -21.1 21.6
H31 64.2 -14.6 40.9
H32 -75.1 -27.2 -7.1
H33 -2.3 -2.1 0.6
H34 -0.7 7.5 5.1